Calculated reaction energies (gas phase, 298.15 K, ±0.017 to 0.04 eV)

reaction: heat of reaction (eV) | ΔG (eV)
O=[N+]([O-])CN=CCCO + 3 hydrogen ([H][H]) = NCN=CCCO + 2 water (O): -4.697 | -4.547
O=[N+]([O-])CN=CCCO + methane (C) = CC=NC[N+](=O)[O-] + ethanol (CCO): 0.202 | 0.076
O=[N+]([O-])CN=CCCO + chlorine (ClCl) = O=[N+]([O-])CN=CC(Cl)CO + hydrogen chloride (Cl): -1.151 | -1.141
O=[N+]([O-])CN=CCCO = O=CCC=NC[N+](=O)[O-] + hydrogen ([H][H]): 0.898 | 0.488
O=[N+]([O-])CN=CCCO + hydrogen ([H][H]) = O=[N+]([O-])CNCCCO: -1.093 | -0.715
O=[N+]([O-])CN=CCCO = C=CC=NC[N+](=O)[O-] + water (O): 0.369 | -0.124
O=[N+]([O-])CN=CCCO + methane (C) = CCC=NC[N+](=O)[O-] + methanol (CO): 0.331 | 0.216
O=[N+]([O-])CN=CCCO + chlorine (ClCl) = O=[N+]([O-])CN=CCC(O)Cl + hydrogen chloride (Cl): -1.386 | -1.344
O=[N+]([O-])CN=CCO + hydrogen ([H][H]) = O=[N+]([O-])CNCCO: -1.138 | -0.732
O=[N+]([O-])CN=CCO + chlorine (ClCl) = O=[N+]([O-])CN=CC(O)Cl + hydrogen chloride (Cl): -1.318 | -1.291
O=[N+]([O-])CN=CCO + chlorine (ClCl) = O=[N+]([O-])C(Cl)N=CCO + hydrogen chloride (Cl): -1.126 | -1.105
O=[N+]([O-])CN=CCO + methane (C) = C=NC[N+](=O)[O-] + ethanol (CCO): 0.451 | 0.342
O=[N+]([O-])CN=CCO + methane (C) = CC=NC[N+](=O)[O-] + methanol (CO): 0.275 | 0.166
O=[N+]([O-])CN=CCO + 3 hydrogen ([H][H]) = NCN=CCO + 2 water (O): -4.690 | -4.541
O=[N+]([O-])CN=CCO = O=CC=NC[N+](=O)[O-] + hydrogen ([H][H]): 0.932 | 0.550
O=[N+]([O-])c1ccc(C=NCC2CC2)cc1 + chlorine (ClCl) = O=[N+]([O-])c1ccc(C=NCC2CC2)c(Cl)c1 + hydrogen chloride (Cl): -1.169 | -1.137
O=[N+]([O-])c1ccc(C=NCC2CC2)cc1 + 3 hydrogen ([H][H]) = Nc1ccc(C=NCC2CC2)cc1 + 2 water (O): -4.781 | -4.643
O=[N+]([O-])c1ccc(C=NCC2CC2)cc1 + chlorine (ClCl) = O=[N+]([O-])c1ccc(C=NCC2CC2Cl)cc1 + hydrogen chloride (Cl): -1.222 | -1.174
O=[N+]([O-])c1ccc(C=NCC2CC2)cc1 + methane (C) = C=NCC1CC1 + Cc1ccc([N+](=O)[O-])cc1: 0.424 | 0.287
O=[N+]([O-])c1ccc(C=NCC2CC2)cc1 + hydrogen ([H][H]) = O=[N+]([O-])c1ccc(CNCC2CC2)cc1: -0.800 | -0.413
O=[N+]([O-])c1ccc(C=NCC2CC2)cc1 + chlorine (ClCl) = O=[N+]([O-])c1ccc(C=NCC2CC2)cc1Cl + hydrogen chloride (Cl): -0.958 | -0.931
O=[N+]([O-])c1ccc(C=NCC2CC2)cc1 + hydrogen ([H][H]) = CCCCN=Cc1ccc([N+](=O)[O-])cc1: -1.586 | -1.246
O=[N+]([O-])c1ccc(C=NCC2CC2)cc1 + hydrogen ([H][H]) = CC(C)CN=Cc1ccc([N+](=O)[O-])cc1: -1.667 | -1.321
OCC=NCC(F)F + methane (C) = CC=NCC(F)F + methanol (CO): 0.264 | 0.164
OCC=NCC(F)F + chlorine (ClCl) = OCC=NCC(F)(F)Cl + hydrogen chloride (Cl): -1.255 | -1.215
OCC=NCC(F)F + hydrogen ([H][H]) = OCCNCC(F)F: -0.864 | -0.480
OCC=NCC(F)F + chlorine (ClCl) = OC(Cl)C=NCC(F)F + hydrogen chloride (Cl): -1.389 | -1.355
OCC=NCC(F)F = O=CC=NCC(F)F + hydrogen ([H][H]): 0.904 | 0.523
OCC=NCC(F)F + methane (C) = C=NCC(F)F + ethanol (CCO): 0.407 | 0.314
OCC=NCO + methane (C) = C=NCO + ethanol (CCO): 0.425 | 0.331
OCC=NCO + methane (C) = CC=NCO + methanol (CO): 0.289 | 0.187
OCC=NCO = O=CC=NCO + hydrogen ([H][H]): 0.878 | 0.488
OCC=NCO + chlorine (ClCl) = OCN=CC(O)Cl + hydrogen chloride (Cl): -1.453 | -1.414
OCC=NCO + hydrogen ([H][H]) = OCCNCO: -0.974 | -0.589
OCC=NCO + chlorine (ClCl) = OCC=NC(O)Cl + hydrogen chloride (Cl): -1.436 | -1.415
OCC=NCO = O=CN=CCO + hydrogen ([H][H]): 0.587 | 0.213
OCCC=NCC1CC1 + methane (C) = CCC=NCC1CC1 + methanol (CO): 0.374 | 0.254
OCCC=NCC1CC1 = O=CCC=NCC1CC1 + hydrogen ([H][H]): 0.904 | 0.497
OCCC=NCC1CC1 + methane (C) = methylcyclopropane (CC1CC1) + CN=CCCO: 0.195 | 0.107
OCCC=NCC1CC1 = C=CC=NCC1CC1 + water (O): 0.382 | -0.117
OCCC=NCC1CC1 + hydrogen ([H][H]) = CCCCN=CCCO: -1.568 | -1.215
OCCC=NCC1CC1 + hydrogen ([H][H]) = OCCCNCC1CC1: -0.853 | -0.463
OCCC=NCC1CC1 + hydrogen ([H][H]) = CC(C)CN=CCCO: -1.666 | -1.319
OCCC=NCC1CC1 + chlorine (ClCl) = OCC(Cl)C=NCC1CC1 + hydrogen chloride (Cl): -1.266 | -1.238
OCCC=NCO = O=CCC=NCO + hydrogen ([H][H]): 0.892 | 0.485
OCCC=NCO + methane (C) = CCC=NCO + methanol (CO): 0.360 | 0.244
OCCC=NCO + chlorine (ClCl) = OCCC=NC(O)Cl + hydrogen chloride (Cl): -1.459 | -1.422
OCCC=NCO = O=CN=CCCO + hydrogen ([H][H]): 0.567 | 0.198
OCCC=NCO + methane (C) = C=NCO + 1-propanol (CCCO): 0.482 | 0.376
OCCC=NCO + chlorine (ClCl) = OCN=CCC(O)Cl + hydrogen chloride (Cl): -1.465 | -1.434
OCCC=NCO = C=CC=NCO + water (O): 0.360 | -0.134
OCCC=NCO + hydrogen ([H][H]) = OCCCNCO: -0.937 | -0.546
OCN=CC(F)F + hydrogen ([H][H]) = OCNCC(F)F: -1.160 | -0.761
OCN=CC(F)F + chlorine (ClCl) = OC(Cl)N=CC(F)F + hydrogen chloride (Cl): -1.388 | -1.344
OCN=CC(F)F + methane (C) = CC=NCO + FCF: 0.165 | 0.103
OCN=CC(F)F + methane (C) = C=NCO + CC(F)F: 0.108 | 0.044
OCN=CC(F)F + chlorine (ClCl) = OCN=CC(F)(F)Cl + hydrogen chloride (Cl): -1.206 | -1.170
OCN=CC(F)F = O=CN=CC(F)F + hydrogen ([H][H]): 0.746 | 0.376
OCN=Cc1ccco1 + methane (C) = C=NCO + 2-methylfuran (Cc1ccco1): 0.367 | 0.279
OCN=Cc1ccco1 + nitric acid (O[N+](=O)[O-]) = O=[N+]([O-])c1coc(C=NCO)c1 + water (O): -1.158 | -1.108
OCN=Cc1ccco1 = O=CN=Cc1ccco1 + hydrogen ([H][H]): 0.552 | 0.191
OCN=Cc1ccco1 + hydrogen ([H][H]) = OCNCc1ccco1: -0.914 | -0.527
OCN=Cc1ccco1 + chlorine (ClCl) = OC(Cl)N=Cc1ccco1 + hydrogen chloride (Cl): -1.486 | -1.447
OCN=Cc1ccco1 + chlorine (ClCl) = OCN=Cc1cc(Cl)co1 + hydrogen chloride (Cl): -1.090 | -1.074
OCN=Cc1ccco1 + chlorine (ClCl) = OCN=Cc1occc1Cl + hydrogen chloride (Cl): -1.108 | -1.084
OCN=Cc1ccco1 + nitric acid (O[N+](=O)[O-]) = O=[N+]([O-])c1ccc(C=NCO)o1 + water (O): -1.096 | -1.044
SC=NCCl + water (O) = OCN=CS + hydrogen chloride (Cl): 0.081 | 0.089
SC=NCCl + hydrogen ([H][H]) = SCNCCl: -1.065 | -0.683
SC=NCCl + chlorine (ClCl) = SC=NC(Cl)Cl + hydrogen chloride (Cl): -1.196 | -1.169
C#CC=NN + methane (C) = propyne (C#CC) + C=NN: 0.324 | 0.274
C#CC=NN + hydrogen ([H][H]) = C=CC=NN: -1.831 | -1.446
C#CC=NN + methane (C) = acetylene (C#C) + CC=NN: 0.352 | 0.341
C#CC=NN + hydrogen ([H][H]) = C#CCNN: -0.560 | -0.192
CC#CC=NN + hydrogen ([H][H]) = CC=CC=NN: -1.730 | -1.311
CC#CC=NN + hydrogen ([H][H]) = CC#CCNN: -0.532 | -0.163
CC#CC=NN + methane (C) = propyne (C#CC) + CC=NN: 0.352 | 0.335
CC#CC=NN + chlorine (ClCl) = NN=CC#CCCl + hydrogen chloride (Cl): -1.024 | -0.993